Conformers (computed, gas phase, atoms numbered as in the SMILES, hydrogens last, machine-learned potential, ±0.004 eV):

C[C@H]1CO[C@H](N[N+](=O)[O-])C1:

conformer: shape | relative energy (eV)
1: O4-C5-N6-N7 152°; C5-N6-N7-O8 -154° | 0.000
2: O4-C5-N6-N7 66°; C5-N6-N7-O8 34° | 0.018
3: O4-C5-N6-N7 -55°; C5-N6-N7-O8 -35° | 0.041
4: O4-C5-N6-N7 -49°; C5-N6-N7-O8 152° | 0.043
5: O4-C5-N6-N7 160°; C5-N6-N7-O8 -156° | 0.050

C[C@H]1CO[C@@H](N[N+](=O)[O-])C1:

1: O4-C5-N6-N7 -66°; C5-N6-N7-O8 -33° | 0.000
2: O4-C5-N6-N7 49°; C5-N6-N7-O8 -151° | 0.023
3: O4-C5-N6-N7 -160°; C5-N6-N7-O8 156° | 0.034
4: O4-C5-N6-N7 -88°; C5-N6-N7-O8 -161° | 0.089
5: O4-C5-N6-N7 171°; C5-N6-N7-O8 -157° | 0.105